## Enthalpies of isomers, computed (gas phase, 298.15 K)

### C15H23FN4O2S (±1.4 kJ/mol)

isomer	enthalpy above the lowest of these (kJ/mol)
NN[C@]1(F)CC[C@H](COCNc2ccccc2)C[C@@H](/C=N/O)S1	0
NN[C@]1(F)CC[C@H](COCNc2ccccc2)C[C@H](/C=N\O)S1	9
NN[C@]1(F)CC[C@H](COCNc2ccccc2)C[C@@H](/C=N\O)S1	2
NN[C@]1(F)CC[C@H](COCNc2ccccc2)C[C@H](/C=N/O)S1	10

### C4H8N2O4 (±0.8 kJ/mol)

isomer	enthalpy above the lowest of these (kJ/mol)
CO[C@H]1N[C@]1(OC)[N+](=O)[O-]	0
CO[C@H]1N[C@@]1(OC)[N+](=O)[O-]	4

### C7H10O2 (±0.8 kJ/mol)

isomer	enthalpy above the lowest of these (kJ/mol)
CC(=O)O/C=C\C1CC1	0
CC(=O)O/C=C/C1CC1	5

### C10H21N5O3Si (±1.2 kJ/mol)

isomer	enthalpy above the lowest of these (kJ/mol)
CC(=O)[C@](O)(CCO)CC[Si@](C)(CN)c1nnn[nH]1	0
CC(=O)[C@](O)(CCO)CC[Si@@](C)(CN)c1nnn[nH]1	9

### C11H11FN2 (±1 kJ/mol)

isomer	enthalpy above the lowest of these (kJ/mol)
CN(/C=C\F)Cc1ccc(C#N)cc1	3
CN(/C=C/F)Cc1ccc(C#N)cc1	0

### C10H10ClNO2 (±3 kJ/mol)

isomer	enthalpy above the lowest of these (kJ/mol)
COC(=O)c1cnc(Cl)c2c1CCC2	14
C/N=C(\Cc1ccc(Cl)cc1)C(=O)O	41
COC(=O)[C@H]1CN1c1ccc(Cl)cc1	157
Nc1ccc(C(=O)CC(=O)CCl)cc1	45
CC(=O)NCC(=O)c1cccc(Cl)c1	0
O=[N+]([O-])c1ccc(/C=C/CCCl)cc1	341
CC(=O)[C@H](Cc1ccc(Cl)cc1)N=O	270
NC(=O)/C=C\[C@H](O)c1ccc(Cl)cc1	52
CC(=O)N[C@H]1O[C@H]1c1ccc(Cl)cc1	103
O=C1N[C@H](Oc2ccccc2)[C@H]1CCl	100
Cc1ccc(/C=N/OC(=O)CCl)cc1	186
O=C(COc1ccccc1)/N=C/CCl	144